## Bond lengths and angles (calculated, gas phase, atoms numbered as in the SMILES, hydrogens last)

### CC(=O)C/N=C\Cc1ccccc1

| bond | length (Å) |
| --- | --- |
| C1-C2 | 1.505 |
| C2=O3 | 1.209 |
| C2-C4 | 1.523 |
| C4-N5 | 1.444 |
| N5=C6 | 1.271 |
| C6-C7 | 1.511 |
| C7-C8 | 1.508 |
| C8:C9 | 1.396 |
| C9:C10 | 1.389 |
| C10:C11 | 1.392 |
| C11:C12 | 1.389 |
| C12:C13 | 1.392 |
| C13:C8 | 1.393 |

| angle | value (degrees) |
| --- | --- |
| C1-C2-O3 | 122.5 |
| C1-C2-C4 | 115.3 |
| O3-C2-C4 | 122.2 |
| C2-C4-N5 | 113.3 |
| C4-N5-C6 | 119.0 |
| N5-C6-C7 | 129.2 |
| C6-C7-C8 | 111.0 |
| C7-C8-C9 | 119.9 |
| C7-C8-C13 | 121.0 |
| C9-C8-C13 | 119.1 |
| C8-C9-C10 | 120.3 |
| C9-C10-C11 | 120.3 |
| C10-C11-C12 | 119.7 |
| C11-C12-C13 | 120.0 |

### CC(=O)C/N=C/N(C)C

| bond | length (Å) |
| --- | --- |
| C1-C2 | 1.503 |
| C2=O3 | 1.212 |
| C2-C4 | 1.520 |
| C4-N5 | 1.446 |
| N5=C6 | 1.276 |
| C6-N7 | 1.363 |
| N7-C8 | 1.446 |
| N7-C9 | 1.446 |

| angle | value (degrees) |
| --- | --- |
| C1-C2-O3 | 122.5 |
| C1-C2-C4 | 117.5 |
| O3-C2-C4 | 120.0 |
| C2-C4-N5 | 112.7 |
| C4-N5-C6 | 115.8 |
| N5-C6-N7 | 123.4 |
| C6-N7-C8 | 117.9 |
| C6-N7-C9 | 118.3 |
| C8-N7-C9 | 116.1 |

### CC(=O)N/C=N/CC(C)(C)C

| bond | length (Å) |
| --- | --- |
| C1-C2 | 1.506 |
| C2=O3 | 1.213 |
| C2-N4 | 1.376 |
| N4-C5 | 1.387 |
| C5=N6 | 1.265 |
| N6-C7 | 1.451 |
| C7-C8 | 1.533 |
| C8-C9 | 1.526 |
| C8-C10 | 1.525 |
| C8-C11 | 1.526 |

| angle | value (degrees) |
| --- | --- |
| C1-C2-O3 | 123.0 |
| C1-C2-N4 | 114.8 |
| O3-C2-N4 | 122.3 |
| C2-N4-C5 | 123.1 |
| N4-C5-N6 | 120.2 |
| C5-N6-C7 | 116.4 |
| N6-C7-C8 | 112.2 |
| C7-C8-C9 | 107.8 |
| C7-C8-C10 | 109.8 |
| C7-C8-C11 | 110.1 |
| C9-C8-C10 | 109.6 |
| C9-C8-C11 | 109.6 |
| C10-C8-C11 | 109.9 |